# Geometry (computed, isolated molecules, Å, at the energy minimum)

## N#Cc1ccc(/C=N/OC(=O)CCN)cc1, C11H11N3O2

Rotational constants (GHz): 2.424, 0.153, 0.146

27
N#Cc1ccc(/C=N/OC(=O)CCN)cc1
C -1.8894 -1.4349 1.0945
H -0.7361 -4.3719 3.3403
H -2.1984 -0.6135 0.4650
C 2.0056 3.5136 -2.9726
C 2.2477 2.2482 -2.1713
N 0.1321 0.0432 -0.2176
H 1.5388 -1.1877 0.6530
N 1.5919 4.5957 -2.0847
H 1.2834 3.3002 -3.7668
N -4.1630 -4.7171 3.8073
C -0.1155 -2.7760 2.0395
C -2.4063 -3.2651 2.5715
C -2.8252 -2.2031 1.7616
H -3.8798 -1.9930 1.6625
H 2.9429 3.8007 -3.4471
H 2.6672 1.4580 -2.7965
H 0.9387 -2.9946 2.1437
O -0.1244 2.1584 -1.7201
H 0.6360 4.4390 -1.7924
O 1.2758 0.6290 -0.7865
C -0.5252 -1.7184 1.2282
C 0.4901 -0.9295 0.5282
C -3.3785 -4.0668 3.2568
H 1.6070 5.4768 -2.5789
H 2.9578 2.4388 -1.3665
C 0.9762 1.7214 -1.5638
C -1.0495 -3.5512 2.7123

## N#Cc1ccc(/C=N\OC(=O)CCN)cc1, C11H11N3O2

Rotational constants (GHz): 1.704, 0.185, 0.171

27
N#Cc1ccc(/C=N\OC(=O)CCN)cc1
H -0.8489 -3.5752 -1.6409
C -0.3634 -1.5071 -1.3664
C 1.4080 1.9834 3.8879
N -2.2241 -4.4550 -4.7143
C 0.8615 0.4283 2.0216
H -0.8137 0.9027 -3.7124
C -0.3526 -0.2300 -1.9451
N 0.2243 1.6350 4.6674
C -1.8168 -3.5475 -4.1213
H 0.2431 2.4506 2.1340
O 0.5151 0.1538 0.7172
C 0.1145 1.0036 -1.3013
C -0.8408 -2.5914 -2.0868
O 0.9252 -0.5143 2.7575
H 0.1044 0.6305 4.6599
H 2.2873 1.3801 4.1348
H -0.0028 -1.6541 -0.3639
C -1.3160 -2.4211 -3.3876
C -0.8234 -0.0781 -3.2565
N 0.5141 1.2816 -0.1157
H 1.6550 3.0243 4.0932
H 0.3480 1.9100 5.6316
H 1.9431 2.2311 1.7981
C -1.3058 -1.1564 -3.9773
H 0.1202 1.8853 -1.9322
C 1.1165 1.8581 2.4033
H -1.6720 -1.0281 -4.9849

## N#Cc1ccc(/C=N/OC(=O)CO)cc1, C10H8N2O3

Rotational constants (GHz): 2.073, 0.201, 0.184

23
N#Cc1ccc(/C=N/OC(=O)CO)cc1
C 3.5282 -0.3978 3.4732
C 0.1194 0.3252 1.1017
C -2.5728 0.2147 -2.7217
H -2.6890 -0.4373 -4.8622
O -1.8062 -0.8031 -4.7312
H 1.1596 -0.7441 -0.4437
H -0.5485 0.1000 -3.3703
H 3.1621 -1.1698 0.9519
C -1.0815 0.5996 0.3128
H -1.8998 1.1498 0.7691
O -3.6015 0.4905 -3.2700
H -1.2310 -1.4350 -2.8572
C 2.3663 -0.1525 2.6687
C 1.2034 -0.3848 0.5737
C 2.3210 -0.6232 1.3514
H 1.3347 0.9139 4.2193
N -1.1659 0.1978 -0.8963
C -1.4464 -0.5192 -3.4100
C 1.2903 0.5547 3.2020
H -0.6662 1.3383 2.8241
O -2.4152 0.5868 -1.4224
C 0.1717 0.7899 2.4155
N 4.4673 -0.5944 4.1216

## NC(=O)/C=N/OC(=O)CBr, C4H5BrN2O3

Rotational constants (GHz): 2.350, 0.318, 0.295

15
NC(=O)/C=N/OC(=O)CBr
N -0.4182 -0.0897 0.1334
H -0.6344 -1.4908 -1.3925
N -3.0556 -0.2399 0.5969
H -2.4561 0.3696 1.1228
Br 3.2326 1.8267 -1.5350
O -3.2003 -1.7618 -1.0895
O 0.9380 -0.1139 -0.2236
C 1.6902 0.7324 0.5485
H 3.4164 -0.2854 -0.2470
C -2.5524 -1.0061 -0.3913
H 3.7607 1.1372 0.7941
O 1.2892 1.3719 1.4694
C 3.1065 0.7112 0.0450
H -4.0411 -0.2741 0.7764
C -1.0755 -0.8874 -0.6076

## NC(=O)/C=N\OC(=O)COC(F)(F)F, C5H5F3N2O4

Rotational constants (GHz): 2.078, 0.257, 0.242

19
NC(=O)/C=N\OC(=O)COC(F)(F)F
H -0.8294 -0.6799 1.5068
C -1.3094 -0.8922 0.5545
O -1.9621 -2.1496 0.5530
N 2.1185 2.0230 -1.8913
H 0.4202 3.1518 0.7986
H 2.7997 2.3725 -2.5404
F -0.1613 -3.2077 1.3308
C -1.4807 -3.0394 1.4376
F -2.0799 -4.1915 1.2312
C -0.2982 -0.8536 -0.5763
C 0.6690 2.3958 0.0659
C 1.6887 2.8707 -0.9378
O -0.0630 -1.7397 -1.3310
O 0.3822 0.3315 -0.7397
N 0.0382 1.2983 0.2264
H -2.0685 -0.1331 0.3921
O 2.0724 4.0199 -0.8225
F -1.7129 -2.6603 2.7010
H 1.7766 1.0835 -1.9586

## NC(=O)/C=N/OC(=O)C[N+](=O)[O-], C4H5N3O5

Rotational constants (GHz): 1.511, 0.628, 0.482

17
NC(=O)/C=N/OC(=O)C[N+](=O)[O-]
N 1.2710 -0.3157 -1.4762
C -1.2406 -1.1754 1.9863
N -0.6190 0.3317 0.2511
H 0.5897 -1.5189 1.0979
H 1.9197 1.5678 -2.0766
H 1.7213 1.3543 -0.3087
O 1.9956 -0.9866 -0.7582
H -2.5472 0.3435 1.0256
O -1.0662 1.3576 -0.5968
N -0.0371 -1.7660 1.8440
O 0.5458 -0.7413 -2.3556
C 1.2942 1.1642 -1.2867
H 0.1854 -2.5322 2.4519
O -2.0692 -1.4697 2.8253
C -1.5459 -0.0703 1.0204
O -0.3170 2.6682 -2.2053
C -0.0806 1.7888 -1.4384